# Reaction energies (calculated, isolated molecules, 298.15 K, ±0.6 to 1.2 kcal/mol)

reaction	reaction enthalpy (kcal/mol)	ΔG (kcal/mol)
NC(=O)C1CCC2(C(=O)NC3CCCC3)CCOC2C1 + ClCl (chlorine) -> NC(=O)C1CCC2(C(=O)NC3(Cl)CCCC3)CCOC2C1 + Cl (hydrogen chloride)	-32.4	-32.4
NC(=O)C1CCC2(C(=O)NC3CCCC3)CCOC2C1 + O (water) -> N (ammonia) + O=C(O)C1CCC2(C(=O)NC3CCCC3)CCOC2C1	1.6	0.5
NC(=O)C1CCC2(C(=O)NC3CCCC3)CCOC2C1 + C (methane) -> CC12CCOC1CC(C(N)=O)CC2 + O=CNC1CCCC1	8.1	4.5
NC(=O)C1CCC2(C(=O)NC3CCCC3)CCOC2C1 + C (methane) -> CC1CCC2(C(=O)NC3CCCC3)CCOC2C1 + NC=O (formamide)	8.3	5.0
CS(=O)(=O)c1ncc[nH]1 + O[N+](=O)[O-] (nitric acid) -> CS(=O)(=O)c1nc([N+](=O)[O-])c[nH]1 + O (water)	-27.2	-25.7
CS(=O)(=O)c1ncc[nH]1 + O[N+](=O)[O-] (nitric acid) -> CS(=O)(=O)c1ncc([N+](=O)[O-])[nH]1 + O (water)	-26.0	-24.5
CS(=O)(=O)c1ncc[nH]1 + ClCl (chlorine) -> O=S(=O)(CCl)c1ncc[nH]1 + Cl (hydrogen chloride)	-24.4	-23.8
CS(=O)(=O)c1ncc[nH]1 + ClCl (chlorine) -> CS(=O)(=O)c1nc(Cl)c[nH]1 + Cl (hydrogen chloride)	-26.6	-26.1
CC1(NC(=O)Nc2ncns2)CCC2(NO)CCOC2(F)O1 + ClCl (chlorine) -> CC1(NC(=O)Nc2ncns2)CCC2(NO)CC(Cl)OC2(F)O1 + Cl (hydrogen chloride)	-25.7	-26.6
CC1(NC(=O)Nc2ncns2)CCC2(NO)CCOC2(F)O1 + ClCl (chlorine) -> O=C(Nc1ncns1)NC1(CCl)CCC2(NO)CCOC2(F)O1 + Cl (hydrogen chloride)	-21.5	-23.0
CC1(NC(=O)Nc2ncns2)CCC2(NO)CCOC2(F)O1 + O (water) -> CC1(NC(=O)O)CCC2(NO)CCOC2(F)O1 + Nc1ncns1	6.2	1.0
CC1(NC(=O)Nc2ncns2)CCC2(NO)CCOC2(F)O1 + ClCl (chlorine) -> CC1(NC(=O)Nc2nc(Cl)ns2)CCC2(NO)CCOC2(F)O1 + Cl (hydrogen chloride)	-24.5	-25.6
NC1CC([N+](=O)[O-])OC1=O + 3 [H][H] (hydrogen) -> NC1CC(N)C(=O)O1 + 2 O (water)	-112.0	-108.1
NC1CC([N+](=O)[O-])OC1=O + ClCl (chlorine) -> NC1(Cl)CC([N+](=O)[O-])OC1=O + Cl (hydrogen chloride)	-29.8	-28.8
NC1CC([N+](=O)[O-])OC1=O + ClCl (chlorine) -> NC1CC(Cl)([N+](=O)[O-])OC1=O + Cl (hydrogen chloride)	-24.0	-23.2
CCCC(=O)N=CCC(=O)O + [H][H] (hydrogen) -> CCCC(=O)NCCC(=O)O	-36.5	-27.2
CCCC(=O)N=CCC(=O)O + ClCl (chlorine) -> CCCC(=O)N=CC(Cl)C(=O)O + Cl (hydrogen chloride)	-22.3	-21.6
CCCC(=O)N=CCC(=O)O + ClCl (chlorine) -> O=C(O)CC=NC(=O)CCCCl + Cl (hydrogen chloride)	-29.4	-27.0
CCCC(=O)N=CCC(=O)O -> CC=NC(=O)CCC + O=C=O (carbon dioxide)	-9.0	-19.9
O=C(O)CCc1cccc(C(F)(F)F)c1 + ClCl (chlorine) -> O=C(O)CC(Cl)c1cccc(C(F)(F)F)c1 + Cl (hydrogen chloride)	-28.0	-27.4
O=C(O)CCc1cccc(C(F)(F)F)c1 + CO (methanol) -> COC(=O)CCc1cccc(C(F)(F)F)c1 + O (water)	-5.1	-3.7
O=C(O)CCc1cccc(C(F)(F)F)c1 + C (methane) -> CCCc1cccc(C(F)(F)F)c1 + O=CO (formic acid)	9.9	7.2
O=C(O)CCc1cccc(C(F)(F)F)c1 + ClCl (chlorine) -> O=C(O)CCc1cc(C(F)(F)F)ccc1Cl + Cl (hydrogen chloride)	-29.6	-28.9
CC(=O)Oc1nc(F)cs1 + ClCl (chlorine) -> CC(=O)Oc1nc(F)c(Cl)s1 + Cl (hydrogen chloride)	-22.5	-22.2
CC(=O)Oc1nc(F)cs1 + C (methane) -> CC (ethane) + O=COc1nc(F)cs1	10.7	10.1
CC(=O)Oc1nc(F)cs1 + ClCl (chlorine) -> O=C(CCl)Oc1nc(F)cs1 + Cl (hydrogen chloride)	-21.8	-21.0
CC(=O)Oc1nc(F)cs1 + O[N+](=O)[O-] (nitric acid) -> CC(=O)Oc1nc(F)c([N+](=O)[O-])s1 + O (water)	-20.8	-19.4
CN(C)c1cccc(C2CC2)n1 + [H][H] (hydrogen) -> CCCc1cccc(N(C)C)n1	-34.2	-26.5
CN(C)c1cccc(C2CC2)n1 + ClCl (chlorine) -> CN(C)c1ccc(Cl)c(C2CC2)n1 + Cl (hydrogen chloride)	-28.3	-27.8
CN(C)c1cccc(C2CC2)n1 + [H][H] (hydrogen) -> CC(C)c1cccc(N(C)C)n1	-35.6	-27.7
CN(C)c1cccc(C2CC2)n1 + ClCl (chlorine) -> CN(CCl)c1cccc(C2CC2)n1 + Cl (hydrogen chloride)	-32.8	-31.9
C=C=Cc1cccs1 + C=CC=C (1,3-butadiene) -> C1=CCC(=Cc2cccs2)CC1	-50.9	-35.7
C=C=Cc1cccs1 + ClCl (chlorine) -> C=C=Cc1ccc(Cl)s1 + Cl (hydrogen chloride)	-25.5	-25.1
C=C=Cc1cccs1 + BrBr (bromine) -> C=C(Br)C(Br)c1cccs1	-33.5	-21.6
C=C=Cc1cccs1 + O (water) -> C=CC(O)c1cccs1	-16.4	-4.9
CS(=O)(=O)C1COC(=O)C1CC(=O)O -> CC1C(=O)OCC1S(C)(=O)=O + O=C=O (carbon dioxide)	-5.5	-16.6
CS(=O)(=O)C1COC(=O)C1CC(=O)O + ClCl (chlorine) -> CS(=O)(=O)C1COC(=O)C1C(Cl)C(=O)O + Cl (hydrogen chloride)	-23.3	-22.5
CS(=O)(=O)C1COC(=O)C1CC(=O)O + C (methane) -> CC(=O)O (acetic acid) + CC1C(=O)OCC1S(C)(=O)=O	3.6	0.5
CS(=O)(=O)C1COC(=O)C1CC(=O)O + CN (methylamine) -> CNC(=O)CC1C(=O)OCC1S(C)(=O)=O + O (water)	-7.2	-6.5
CC(=O)Nc1cccc(NCF)c1 + ClCl (chlorine) -> CC(=O)Nc1cc(NCF)ccc1Cl + Cl (hydrogen chloride)	-30.1	-29.5
CC(=O)Nc1cccc(NCF)c1 + ClCl (chlorine) -> O=C(CCl)Nc1cccc(NCF)c1 + Cl (hydrogen chloride)	-26.6	-25.4
CC(=O)Nc1cccc(NCF)c1 + C (methane) -> CC (ethane) + O=CNc1cccc(NCF)c1	8.6	8.4
CC(=O)Nc1cccc(NCF)c1 + O[N+](=O)[O-] (nitric acid) -> CC(=O)Nc1ccc([N+](=O)[O-])c(NCF)c1 + O (water)	-31.9	-30.1
CSCC(=O)Cc1ccccc1 + [H][H] (hydrogen) -> CSCC(O)Cc1ccccc1	-16.0	-6.9
CSCC(=O)Cc1ccccc1 + ClCl (chlorine) -> CSCC(=O)Cc1ccccc1Cl + Cl (hydrogen chloride)	-29.8	-28.8
CSCC(=O)Cc1ccccc1 + C (methane) -> CCSC + O=CCc1ccccc1	10.8	7.7
CSCC(=O)Cc1ccccc1 + O (water) -> CSCC(O)(O)Cc1ccccc1	-8.2	3.9